**Conformers, computed (isolated molecules, atoms numbered as in the SMILES, hydrogens last, ±0.004 eV)**

**COC(=O)[C@@]12NCNC[C@H]1N[C@@H]2[C@@H](O)[C@@H](O)CN**

{"conformer": "1", "shape": "C1-O2-C3-O4 -1°; O2-C3-C5-N6 55°; N11-C12-C13-O14 56°; C12-C13-O14-H32 159°; C12-C13-C15-O16 59°; C3 on C5 axial; C12 on C5 equatorial; N11 on C10 equatorial; hydrogen bond O14-H···N18 1.88 Å; hydrogen bond O16-H···N6 2.01 Å", "energy_above_the_lowest_ev": 0.000}
{"conformer": "2", "shape": "C1-O2-C3-O4 0°; O2-C3-C5-N6 39°; N11-C12-C13-O14 63°; C12-C13-O14-H32 -52°; C12-C13-C15-O16 -176°; C3 on C5 axial; C12 on C5 equatorial; N11 on C10 equatorial; hydrogen bond O16-H···O14 2.17 Å", "energy_above_the_lowest_ev": 0.005}
{"conformer": "3", "shape": "C1-O2-C3-O4 1°; O2-C3-C5-N6 -159°; N11-C12-C13-O14 50°; C12-C13-O14-H32 -40°; C12-C13-C15-O16 58°; C3 on C5 axial; C12 on C5 equatorial; N11 on C10 equatorial; hydrogen bond O14-H···N11 2.10 Å; hydrogen bond O16-H···N6 2.22 Å; hydrogen bond N18-H···O14 2.19 Å", "energy_above_the_lowest_ev": 0.030}
{"conformer": "4", "shape": "C1-O2-C3-O4 0°; O2-C3-C5-N6 39°; N11-C12-C13-O14 63°; C12-C13-O14-H32 -54°; C12-C13-C15-O16 -175°; C3 on C5 axial; C12 on C5 equatorial; N11 on C10 equatorial; hydrogen bond O16-H···O14 2.20 Å", "energy_above_the_lowest_ev": 0.036}
{"conformer": "5", "shape": "C1-O2-C3-O4 -2°; O2-C3-C5-N6 -153°; N11-C12-C13-O14 -33°; C12-C13-O14-H32 75°; C12-C13-C15-O16 -177°; hydrogen bond N6-H···O4 2.20 Å; hydrogen bond O14-H···N18 1.98 Å; hydrogen bond O16-H···O14 2.14 Å", "energy_above_the_lowest_ev": 0.054}

**COCCC(C=O)C=O**

{"conformer": "1", "shape": "C1-O2-C3-C4 -173°; O2-C3-C4-C5 60°; C3-C4-C5-C6 66°; C4-C5-C6-O7 13°; C4-C5-C8-O9 142°", "energy_above_the_lowest_ev": 0.000}
{"conformer": "2", "shape": "C1-O2-C3-C4 179°; O2-C3-C4-C5 -60°; C3-C4-C5-C6 -74°; C4-C5-C6-O7 -1°; C4-C5-C8-O9 122°", "energy_above_the_lowest_ev": 0.017}
{"conformer": "3", "shape": "C1-O2-C3-C4 180°; O2-C3-C4-C5 -58°; C3-C4-C5-C6 -143°; C4-C5-C6-O7 8°; C4-C5-C8-O9 128°", "energy_above_the_lowest_ev": 0.058}
{"conformer": "4", "shape": "C1-O2-C3-C4 -173°; O2-C3-C4-C5 64°; C3-C4-C5-C6 73°; C4-C5-C6-O7 -99°; C4-C5-C8-O9 -120°", "energy_above_the_lowest_ev": 0.065}
{"conformer": "5", "shape": "C1-O2-C3-C4 170°; O2-C3-C4-C5 -66°; C3-C4-C5-C6 -174°; C4-C5-C6-O7 -118°; C4-C5-C8-O9 -132°", "energy_above_the_lowest_ev": 0.074}

19
COCCC(C=O)C=O conformer 1, 0.000 eV
C -0.092 2.168 -1.427
O 0.508 1.072 -0.773
C -0.015 -0.163 -1.218
C 0.564 -1.249 -0.338
C 0.213 -1.071 1.137
C -1.261 -1.236 1.436
O -2.046 -1.699 0.643
C 0.767 0.206 1.743
O 0.173 0.884 2.545
H 0.089 2.127 -2.505
H 0.354 3.071 -1.022
H -1.171 2.186 -1.251
H 0.261 -0.334 -2.264
H -1.107 -0.155 -1.153
H 0.189 -2.214 -0.677
H 1.649 -1.254 -0.449
H 0.712 -1.872 1.702
H -1.581 -0.922 2.439
H 1.794 0.456 1.433

19
COCCC(C=O)C=O conformer 2, 0.017 eV
C 1.094 2.065 -1.781
O 0.910 1.268 -0.634
C -0.461 1.109 -0.328
C -0.572 0.222 0.894
C 0.037 -1.159 0.665
C -0.809 -2.060 -0.205
O -1.878 -1.736 -0.662
C 0.325 -1.839 1.982
O -0.128 -2.908 2.311
H 2.162 2.133 -1.963
H 0.606 1.619 -2.653
H 0.689 3.070 -1.631
H -0.915 2.085 -0.124
H -0.988 0.662 -1.177
H -0.058 0.709 1.725
H -1.623 0.114 1.161
H 1.008 -1.028 0.169
H -0.387 -3.056 -0.407
H 0.988 -1.272 2.660

19
COCCC(C=O)C=O conformer 3, 0.058 eV
C -0.503 -1.607 -2.359
O 0.015 -0.691 -1.420
C -1.009 0.077 -0.822
C -0.392 1.027 0.177
C 0.420 0.309 1.258
C 0.306 0.947 2.627
O -0.457 1.845 2.887
C 1.879 0.177 0.863
O 2.795 0.527 1.568
H -1.217 -2.289 -1.889
H 0.333 -2.178 -2.751
H -1.003 -1.086 -3.180
H -1.722 -0.589 -0.318
H -1.559 0.633 -1.590
H 0.238 1.748 -0.346
H -1.183 1.594 0.667
H 0.045 -0.719 1.365
H 0.965 0.523 3.399
H 2.049 -0.248 -0.136

19
COCCC(C=O)C=O conformer 4, 0.065 eV
C 2.738 0.932 -0.374
O 1.642 0.051 -0.487
C 0.468 0.727 -0.874
C -0.679 -0.257 -0.805
C -0.935 -0.746 0.633
C -1.569 0.359 1.437
O -0.947 1.072 2.187
C -1.794 -1.983 0.589
O -2.883 -2.082 1.101
H 2.944 1.429 -1.327
H 2.550 1.693 0.388
H 3.601 0.340 -0.086
H 0.288 1.579 -0.207
H 0.571 1.113 -1.895
H -1.584 0.204 -1.207
H -0.443 -1.115 -1.438
H 0.031 -1.007 1.072
H -2.646 0.517 1.266
H -1.356 -2.827 0.026

**CO[C@@](O)(C[S@@](C)=O)c1ccncc1**

{"conformer": "1", "shape": "C1-O2-C3-O4 55°; O2-C3-O4-H18 159°; O2-C3-C5-S6 -173°; C3-C5-S6-C7 -84°; O2-C3-C9-C10 134°; hydrogen bond O4-H···O8 1.78 Å", "energy_above_the_lowest_ev": 0.000}
{"conformer": "2", "shape": "C1-O2-C3-O4 -44°; O2-C3-O4-H18 161°; O2-C3-C5-S6 -174°; C3-C5-S6-C7 -81°; O2-C3-C9-C10 130°; hydrogen bond O4-H···O8 1.76 Å", "energy_above_the_lowest_ev": 0.085}
{"conformer": "3", "shape": "C1-O2-C3-O4 -62°; O2-C3-O4-H18 -61°; O2-C3-C5-S6 55°; C3-C5-S6-C7 165°; O2-C3-C9-C10 -20°", "energy_above_the_lowest_ev": 0.119}
{"conformer": "4", "shape": "C1-O2-C3-O4 176°; O2-C3-O4-H18 70°; O2-C3-C5-S6 -48°; C3-C5-S6-C7 -166°; O2-C3-C9-C10 -124°; hydrogen bond O4-H···O8 1.88 Å", "energy_above_the_lowest_ev": 0.130}
{"conformer": "5", "shape": "C1-O2-C3-O4 -65°; O2-C3-O4-H18 -61°; O2-C3-C5-S6 54°; C3-C5-S6-C7 100°; O2-C3-C9-C10 161°", "energy_above_the_lowest_ev": 0.156}

**CC(=O)C1=C[C@@H](P(C)C)C1**

{"conformer": "1", "shape": "C1-C2-C4-C5 -1°; C5-C6-P7-C8 59°", "energy_above_the_lowest_ev": 0.000}
{"conformer": "2", "shape": "C1-C2-C4-C5 179°; C5-C6-P7-C8 37°", "energy_above_the_lowest_ev": 0.049}
{"conformer": "3", "shape": "C1-C2-C4-C5 -179°; C5-C6-P7-C8 -79°", "energy_above_the_lowest_ev": 0.053}
{"conformer": "4", "shape": "C1-C2-C4-C5 178°; C5-C6-P7-C8 58°", "energy_above_the_lowest_ev": 0.068}